Computed electron affinities of radicals (isolated molecules, 298.15 K, from a machine-learned potential, ±0.02 eV)

| radical | anion | electron affinity (eV) |
| --- | --- | --- |
| [C]#CCNC(=O)OC[N+](=O)[O-] | [C-]#CCNC(=O)OC[N+](=O)[O-] | 3.603 |
| C#CC[N]C(=O)OC[N+](=O)[O-] | C#CC[N-]C(=O)OC[N+](=O)[O-] | 3.546 |
| C=CC1=NC(SC)=C[N]1 | C=Cc1nc(SC)c[n-]1 | 2.422 |
| COC(=O)c1c(OC)cnc([O])c1C#N | COC(=O)c1c(OC)cnc([O-])c1C#N | 3.383 |
| C=CC(=O)[CH]S(C)(=O)=O | C=CC(=O)[CH-]S(C)(=O)=O | 3.278 |
| [CH2]S(=O)(=O)CC(=O)C=C | C=CC(=O)CS([CH2-])(=O)=O | 2.547 |
| [CH2]C(=O)Oc1cccc(SC)n1 | [CH2-]C(=O)Oc1cccc(SC)n1 | 2.372 |
| COS(=O)(=O)O[CH]C(N)=O | COS(=O)(=O)O[CH-]C(N)=O | 2.038 |
| COS(=O)(=O)OCC([NH])=O | COS(=O)(=O)OCC([NH-])=O | 3.710 |
| [CH2]S(=O)(=O)OCC=CCC=C | C=CCC=CCOS([CH2-])(=O)=O | 2.413 |
| COCCC([CH]C(=O)O)(OC)OC | COCCC([CH-]C(=O)O)(OC)OC | 2.140 |
| COCCC(CC([O])=O)(OC)OC | COCCC(CC(=O)[O-])(OC)OC | 3.638 |
| [CH2]C(=O)ON=CO | [CH2-]C(=O)ON=CO | 2.119 |
| CC(=O)ON=C[O] | CC(=O)ON=C[O-] | 3.062 |